## Geometry and vibrations of OC[C@H]1OC[C@@H](C(F)F)c2nnoc2[C@@H]1C(F)F, C9H10F4N2O3 (computed, gas phase, Å, at the energy minimum)

28
OC[C@H]1OC[C@@H](C(F)F)c2nnoc2[C@@H]1C(F)F C9H10F4N2O3
O 0.2690 0.8370 2.7163
H -3.0000 -0.6261 0.4795
H 1.7389 -0.5095 0.5312
H 0.0066 1.5016 -0.9684
N -1.7414 0.0331 2.6838
C -1.9411 -0.8694 0.3632
F -2.5673 -3.0217 -0.3573
C 1.7074 0.7142 -2.0002
F -0.5607 -2.7992 0.4776
C 0.6364 0.6086 -0.9253
H 2.2906 1.6202 -1.8713
O -0.1326 -0.5347 -1.2719
H 0.5512 0.0107 -3.3568
H 2.3860 1.5292 1.9745
H 2.3797 -0.1462 -1.9281
F 1.6774 2.7468 0.5747
C 2.1702 1.5261 0.9098
C -1.5255 -0.4476 -1.0412
H -2.2144 -2.6684 1.5681
C -1.1906 -0.1541 1.4322
H -2.0005 -1.1055 -1.7658
C 0.0684 0.3536 1.4850
H -1.8701 0.5740 -1.2211
F 3.3426 1.3662 0.2459
C -1.8421 -2.3711 0.5884
C 1.1906 0.4362 0.4982
O 1.1042 0.7919 -3.2712
N -0.9328 0.6041 3.4501

Harmonic vibrations (cm^-1): 18, 52, 68, 72, 105, 119, 138, 171, 178, 222, 243, 264, 298, 317, 335, 359, 362, 397, 445, 484, 502, 546, 564, 579, 653, 680, 706, 729, 740, 821, 838, 862, 908, 945, 1007, 1008, 1032, 1081, 1094, 1104, 1111, 1122, 1136, 1168, 1169, 1185, 1196, 1219, 1231, 1267, 1299, 1314, 1319, 1345, 1356, 1387, 1388, 1400, 1412, 1415, 1424, 1437, 1444, 1450, 1455, 1504, 1506, 1664, 3023, 3034, 3041, 3055, 3063, 3101, 3120, 3137, 3153, 3821
Zero-point energy: 128.5 kcal/mol
Entropy at 298.15 K (vibrations below 60 cm^-1 counted as 60): 531.3 J/(mol K)
Rotational constants (GHz): 0.551, 0.359, 0.250